Geometry and vibrations, computed (gas phase, Å, at the energy minimum)

C#C[C@H](N)C[SiH3], C4H9NSi:

Harmonic vibrations (cm^-1): 83, 123, 173, 200, 243, 295, 385, 489, 529, 564, 624, 646, 656, 760, 830, 872, 944, 952, 961, 980, 1013, 1084, 1144, 1221, 1288, 1355, 1399, 1458, 1664, 2160, 2236, 2253, 2270, 3036, 3053, 3096, 3462, 3492, 3580
Zero-point energy: 3.197 eV
Entropy at 298.15 K (vibrations below 60 cm^-1 counted as 60): 365.4 J/(mol K)
Rotational constants (GHz): 6.984, 1.422, 1.246

15
C#C[C@H](N)C[SiH3]
C -1.620 0.372 2.636
C -1.089 0.014 1.613
C -0.410 -0.419 0.381
N 0.849 -1.127 0.621
C -0.137 0.762 -0.552
Si 0.831 0.231 -2.074
H -2.092 0.683 3.535
H -1.068 -1.119 -0.136
H 1.478 -0.525 1.139
H 0.687 -1.939 1.203
H 0.423 1.529 -0.009
H -1.080 1.223 -0.849
H 0.312 -1.059 -2.568
H 2.276 0.123 -1.810
H 0.639 1.249 -3.130

C#C[C@H](N)Cc1ccc([N+](=O)[O-])cc1, C10H10N2O2:

Harmonic vibrations (cm^-1): 35, 50, 61, 82, 134, 167, 212, 239, 283, 307, 333, 379, 416, 422, 492, 529, 548, 597, 641, 652, 660, 669, 719, 766, 783, 842, 854, 870, 889, 904, 939, 987, 998, 1036, 1037, 1121, 1129, 1134, 1172, 1199, 1232, 1242, 1321, 1338, 1351, 1378, 1387, 1402, 1449, 1486, 1535, 1584, 1650, 1654, 1664, 2161, 3058, 3067, 3117, 3193, 3196, 3233, 3234, 3459, 3494, 3578
Zero-point energy: 5.068 eV
Entropy at 298.15 K (vibrations below 60 cm^-1 counted as 60): 473.3 J/(mol K)
Rotational constants (GHz): 1.520, 0.363, 0.328

24
C#C[C@H](N)Cc1ccc([N+](=O)[O-])cc1
C -1.956 -0.350 -2.845
C -2.112 -0.676 -1.694
C -2.302 -1.039 -0.279
N -2.732 0.075 0.563
C -1.028 -1.674 0.307
C 0.126 -0.716 0.385
C 1.012 -0.579 -0.686
C 2.066 0.322 -0.630
C 2.220 1.088 0.515
N 3.337 2.038 0.587
O 3.445 2.710 1.603
O 4.091 2.101 -0.372
C 1.363 0.980 1.598
C 0.316 0.071 1.523
H -1.822 -0.063 -3.858
H -3.084 -1.798 -0.232
H -3.622 0.423 0.233
H -2.075 0.841 0.470
H -0.758 -2.534 -0.306
H -1.280 -2.029 1.306
H 0.874 -1.183 -1.572
H 2.762 0.436 -1.446
H 1.524 1.591 2.472
H -0.365 -0.033 2.357

C#C[C@H](N)Cc1ccncc1, C9H10N2:

Harmonic vibrations (cm^-1): 42, 76, 100, 157, 216, 257, 292, 323, 388, 410, 498, 514, 550, 648, 655, 677, 679, 762, 774, 828, 876, 890, 902, 941, 982, 1004, 1009, 1033, 1093, 1108, 1130, 1170, 1228, 1239, 1248, 1281, 1328, 1372, 1380, 1401, 1447, 1486, 1532, 1609, 1649, 1663, 2162, 3056, 3066, 3116, 3171, 3173, 3195, 3200, 3462, 3493, 3578
Zero-point energy: 4.682 eV
Entropy at 298.15 K (vibrations below 60 cm^-1 counted as 60): 414.8 J/(mol K)
Rotational constants (GHz): 1.973, 0.806, 0.672

21
C#C[C@H](N)Cc1ccncc1
C -0.039 -2.655 -1.674
C 0.551 -2.102 -0.779
C 1.254 -1.440 0.333
N 0.579 -1.576 1.622
C 1.504 0.048 0.031
C 0.239 0.854 -0.034
C -0.284 1.469 1.102
C -1.474 2.179 1.005
N -2.168 2.317 -0.127
C -1.660 1.728 -1.213
C -0.479 0.997 -1.219
H -0.557 -3.144 -2.461
H 2.232 -1.912 0.432
H -0.365 -1.217 1.546
H 0.494 -2.556 1.856
H 2.042 0.123 -0.913
H 2.142 0.432 0.826
H 0.231 1.395 2.050
H -1.891 2.662 1.879
H -2.227 1.851 -2.127
H -0.126 0.544 -2.135

C#CC[C@H](N)CC, C6H11N:

Harmonic vibrations (cm^-1): 80, 114, 129, 234, 258, 311, 342, 353, 412, 467, 550, 640, 653, 781, 855, 874, 928, 953, 1001, 1037, 1082, 1131, 1180, 1223, 1279, 1294, 1312, 1363, 1399, 1416, 1433, 1469, 1487, 1507, 1520, 1662, 2173, 2959, 3031, 3036, 3047, 3075, 3095, 3110, 3119, 3463, 3499, 3585
Zero-point energy: 4.335 eV
Entropy at 298.15 K (vibrations below 60 cm^-1 counted as 60): 372.7 J/(mol K)
Rotational constants (GHz): 7.048, 1.299, 1.175

18
C#CC[C@H](N)CC
C -3.210 -1.296 -0.895
C -2.034 -1.070 -1.040
C -0.611 -0.763 -1.163
C -0.048 -0.110 0.099
N -0.737 1.161 0.302
C 1.447 0.125 -0.056
C 2.083 0.760 1.173
H -4.244 -1.505 -0.784
H -0.459 -0.082 -2.002
H -0.060 -1.681 -1.374
H -0.202 -0.809 0.934
H -1.737 1.003 0.341
H -0.472 1.569 1.188
H 1.926 -0.836 -0.259
H 1.607 0.762 -0.928
H 1.714 1.773 1.332
H 3.164 0.824 1.063
H 1.873 0.174 2.069

C#CCC(N)CC#C, C7H9N:

Harmonic vibrations (cm^-1): 69, 100, 109, 175, 301, 314, 337, 340, 381, 441, 467, 594, 644, 645, 656, 658, 850, 894, 904, 918, 993, 1027, 1067, 1158, 1196, 1264, 1270, 1299, 1348, 1400, 1430, 1467, 1476, 1656, 2174, 2174, 2985, 3043, 3046, 3091, 3096, 3462, 3462, 3498, 3583
Zero-point energy: 3.810 eV
Entropy at 298.15 K (vibrations below 60 cm^-1 counted as 60): 387.4 J/(mol K)
Rotational constants (GHz): 6.382, 0.946, 0.878

17
C#CCC(N)CC#C
C 3.078 -0.655 1.565
C 2.232 -0.805 0.720
C 1.171 -0.948 -0.274
C -0.051 -0.101 0.078
N 0.331 1.303 0.077
C -1.145 -0.318 -0.966
C -2.354 0.439 -0.647
C -3.325 1.085 -0.343
H 3.835 -0.534 2.301
H 0.882 -1.997 -0.344
H 1.545 -0.634 -1.251
H -0.433 -0.441 1.049
H -0.465 1.877 0.322
H 1.049 1.465 0.772
H -0.767 -0.002 -1.940
H -1.391 -1.379 -1.026
H -4.191 1.646 -0.093

C#CC[C@H](N)CC(C)C, C8H15N:

Harmonic vibrations (cm^-1): 50, 63, 102, 127, 191, 237, 250, 279, 292, 340, 346, 379, 417, 440, 465, 592, 642, 652, 826, 854, 872, 892, 931, 946, 972, 990, 1008, 1058, 1084, 1139, 1182, 1205, 1214, 1238, 1286, 1323, 1337, 1369, 1383, 1402, 1407, 1420, 1430, 1472, 1483, 1495, 1501, 1511, 1520, 1660, 2172, 2996, 3022, 3025, 3030, 3036, 3054, 3060, 3082, 3094, 3100, 3108, 3120, 3463, 3478, 3567
Zero-point energy: 5.869 eV
Entropy at 298.15 K (vibrations below 60 cm^-1 counted as 60): 430.5 J/(mol K)
Rotational constants (GHz): 3.934, 0.691, 0.669

24
C#CC[C@H](N)CC(C)C
C -0.386 0.589 4.341
C -0.308 0.959 3.195
C -0.195 1.339 1.790
C -0.001 0.115 0.876
N 1.165 -0.690 1.212
C 0.085 0.571 -0.574
C 0.228 -0.547 -1.604
C 0.323 0.054 -3.002
C -0.925 -1.539 -1.526
H -0.464 0.283 5.354
H -1.091 1.886 1.489
H 0.654 2.015 1.665
H -0.877 -0.524 1.002
H 1.137 -0.944 2.192
H 2.009 -0.144 1.077
H 0.937 1.255 -0.670
H -0.809 1.158 -0.810
H 1.153 -1.085 -1.390
H -0.594 0.592 -3.251
H 1.154 0.756 -3.077
H 0.468 -0.723 -3.753
H -0.845 -2.284 -2.318
H -1.882 -1.026 -1.646
H -0.935 -2.066 -0.574